A distorted molecule: computed positions (Å) and forces (kJ/mol/Å, ±0.9); atoms in the order of the SMILES, hydrogens last

F[C@H]1C[C@@H]1Oc1ccccc1

Energy above the relaxed shape: 420.9 kJ/mol

atom x y z Fx Fy Fz
F1 -0.446 -2.433 2.145 -49.8 -24.4 -73.7
C2 -0.908 -2.217 0.835 -114.0 47.4 292.9
C3 -2.464 -2.018 0.663 316.1 -164.4 -830.3
C4 -1.538 -0.911 0.684 90.5 335.9 319.5
O5 -1.118 -0.123 -0.383 -1645.2 -924.7 -22.7
C6 -0.151 0.449 -0.393 1770.5 1035.7 -110.6
C7 0.181 1.208 -1.543 -403.6 3.3 -302.7
C8 1.280 1.948 -1.789 265.3 194.3 -37.6
C9 2.258 1.909 -0.760 328.4 392.6 -110.6
C10 2.058 1.267 0.416 118.6 20.1 47.1
C11 0.927 0.574 0.532 -432.6 -391.7 280.9
H12 -0.239 -2.679 0.171 24.5 -25.1 -111.7
H13 -2.793 -2.403 -0.449 58.2 88.2 296.3
H14 -2.994 -2.287 1.430 -306.4 -86.1 395.0
H15 -1.709 -0.223 1.650 92.8 -163.5 -189.5
H16 -0.661 1.284 -2.342 130.9 -36.2 129.9
H17 1.466 2.684 -2.743 -72.4 -217.9 242.5
H18 3.189 2.663 -0.757 -197.7 -180.3 -51.7
H19 2.698 1.219 1.315 6.5 46.4 -100.4
H20 0.777 -0.003 1.479 19.3 50.7 -62.7

Bond to hydrogen, length, relaxed length, force on H away from its neighbour:
C2–H12 1.050 1.079 97.3
C3–H13 1.222 1.079 -313.1
C3–H14 0.970 1.079 503.5
C4–H15 1.198 1.084 -259.9
C7–H16 1.163 1.081 -186.3
C8–H17 1.219 1.081 -332.3
C9–H18 1.198 1.080 -267.2
C10–H19 1.105 1.080 -80.0
C11–H20 1.119 1.079 -81.8